## Reaction thermochemistry (computed, gas phase, 298.15 K, ±1.7 to 4 kJ/mol)

reaction: type | heat of reaction (kJ/mol)
C=CC=C(C=O)C(=O)OC + C=C → COC(=O)C1(C=O)C=CCCC1: Diels-Alder reaction with ethylene | -155
C=CC=C(C=O)C(=O)OC + ClCl → C=CC=C(C=O)C(=O)OCCl + Cl: chlorination of a saturated carbon | -117
C=CC=C(C=O)C(=O)OC + Cl → C=CCC(Cl)(C=O)C(=O)OC: addition of hydrogen chloride to the C=C bond | -19
C=CC=C(C=O)C(=O)OC + Br → COC(=O)C(C=O)=CC(C)Br: addition of hydrogen bromide to the C=C bond | -59
C=CC=C(C=O)C(=O)OC + C=CC=C → C=CC1CC=CCC1(C=O)C(=O)OC: Diels-Alder reaction with 1,3-butadiene | -137
C=CC=C(C=O)C(=O)OC + BrBr → COC(=O)C(C=O)=CC(Br)CBr: addition of bromine to the C=C bond | -98
C=CC=C(C=O)C(=O)OC + O → C=CC=C(C(=O)OC)C(O)O: hydration of the carbonyl group | -26
C=CC=C(C=O)C(=O)OC + [H][H] → C=CCC(C=O)C(=O)OC: hydrogenation of the C=C bond | -92
OC#CCC1CCC1 + C → CC#CO + CC1CCC1: exchange of groups with methane | 12
OC#CCC1CCC1 + [H][H] → OC=CCC1CCC1: hydrogenation of the C#C bond to C=C | -210
OC#CCC1CCC1 + ClCl → OC#CCC1CC(Cl)C1 + Cl: chlorination of a saturated carbon | -136
OC#CCC1CCC1 + ClCl → OC#CCC1CCC1Cl + Cl: chlorination of a saturated carbon | -139
OC#CCC1CCC1 + C → C#CO + CCC1CCC1: exchange of groups with methane | 23
OC#CCC1CCC1 + [H][H] → CCCCCC#CO: opening of the four-membered ring with hydrogen | -141
OC#CCC1CCC1 + [H][H] → CCC(C)CC#CO: opening of the four-membered ring with hydrogen | -148
CCN1CC(SC)CC1=O + ClCl → CSC1CC(=O)N(C(C)Cl)C1 + Cl: chlorination of a saturated carbon | -135
CCN1CC(SC)CC1=O + ClCl → CCN1CC(SC)C(Cl)C1=O + Cl: chlorination of a saturated carbon | -115
CCN1CC(SC)CC1=O + OO → CCN1CC(S(C)=O)CC1=O + O: oxidation of the sulfur atom with hydrogen peroxide | -223
CCN1CC(SC)CC1=O + C → CC + CSC1CC(=O)N(C)C1: exchange of groups with methane | 18
N#Cc1cscc1Br + C → C#N + Cc1cscc1Br: exchange of groups with methane | 23
N#Cc1cscc1Br + O → NC(=O)c1cscc1Br: addition of water to the C≡N bond | -79
N#Cc1cscc1Br + O[N+](=O)[O-] → N#Cc1c(Br)csc1[N+](=O)[O-] + O: nitration of the aromatic ring with nitric acid | -84
N#Cc1cscc1Br + ClCl → N#Cc1c(Br)csc1Cl + Cl: chlorination of the aromatic ring | -99
N#Cc1cscc1Br + O[N+](=O)[O-] → N#Cc1csc([N+](=O)[O-])c1Br + O: nitration of the aromatic ring with nitric acid | -84
N#Cc1cscc1Br + Cl → N#Cc1cscc1Cl + Br: exchange of bromine for chlorine | 6
N#Cc1cscc1Br + ClCl → N#Cc1csc(Cl)c1Br + Cl: chlorination of the aromatic ring | -100
CBC(=O)OC + ClCl → COC(=O)BCCl + Cl: chlorination of a saturated carbon | -101
CBC(=O)OC + ClCl → CBC(=O)OCCl + Cl: chlorination of a saturated carbon | -118
CBC(=O)OC + O → CBC(=O)O + CO: hydrolysis of the C(=O)-O bond | 20
S=CCCl + C → C=S + CCCl: exchange of groups with methane | 21
S=CCCl + O → OCC=S + Cl: exchange of chlorine for hydroxyl | 7
S=CCCl + C → CC=S + CCl: exchange of groups with methane | 5
S=CCCl + ClCl → S=CC(Cl)Cl + Cl: chlorination of a saturated carbon | -108
O=C(O)N1CC1F + ClCl → O=C(O)N1CC1(F)Cl + Cl: chlorination of a saturated carbon | -111
O=C(O)N1CC1F + CN → CNC(=O)N1CC1F + O: condensation of the acid with methylamine | -38
O=C(O)N1CC1F + ClCl → O=C(O)N1C(F)C1Cl + Cl: chlorination of a saturated carbon | -107
O=C(O)N1CC1F + CO → COC(=O)N1CC1F + O: esterification with methanol | -21
Nc1ccc(C2=CC2F)cc1 + O[N+](=O)[O-] → Nc1ccc(C2=CC2F)cc1[N+](=O)[O-] + O: nitration of the aromatic ring with nitric acid | -131
Nc1ccc(C2=CC2F)cc1 + Br → Nc1ccc(C2(Br)CC2F)cc1: addition of hydrogen bromide to the C=C bond | -107
Nc1ccc(C2=CC2F)cc1 + O → Nc1ccc(C2(O)CC2F)cc1: addition of water to the C=C bond | -83
Nc1ccc(C2=CC2F)cc1 + ClCl → Nc1ccc(C2=CC2F)cc1Cl + Cl: chlorination of the aromatic ring | -126
Nc1ccc(C2=CC2F)cc1 + Cl → Nc1ccc(C2(Cl)CC2F)cc1: addition of hydrogen chloride to the C=C bond | -98
Nc1ccc(C2=CC2F)cc1 + ClCl → Nc1ccc(C2=CC2F)c(Cl)c1 + Cl: chlorination of the aromatic ring | -123
Nc1ccc(C2=CC2F)cc1 + Cl → Nc1ccc(C2C(F)C2Cl)cc1: addition of hydrogen chloride to the C=C bond | -93
Nc1ccc(C2=CC2F)cc1 + BrBr → Nc1ccc(C2(Br)C(F)C2Br)cc1: addition of bromine to the C=C bond | -137
COC(CC1CO1)OC + ClCl → COC(CC1(Cl)CO1)OC + Cl: chlorination of a saturated carbon | -132
COC(CC1CO1)OC + C → CCC1CO1 + COCOC: exchange of groups with methane | 28
COC(CC1CO1)OC + ClCl → COC(CC1OC1Cl)OC + Cl: chlorination of a saturated carbon | -128
COC(CC1CO1)OC + C → CC1CO1 + COC(C)OC: exchange of groups with methane | 10
COC(CC1CO1)OC + O → COC(CC(O)CO)OC: opening of the epoxide with water | -97
Cc1ncccc1C#N + C → C#N + Cc1cccnc1C: exchange of groups with methane | 35
Cc1ncccc1C#N + ClCl → Cc1nc(Cl)ccc1C#N + Cl: chlorination of the aromatic ring | -126
Cc1ncccc1C#N + ClCl → Cc1ncc(Cl)cc1C#N + Cl: chlorination of the aromatic ring | -114
Cc1ncccc1C#N + O[N+](=O)[O-] → Cc1nccc([N+](=O)[O-])c1C#N + O: nitration of the aromatic ring with nitric acid | -92
Cc1ncccc1C#N + O[N+](=O)[O-] → Cc1ncc([N+](=O)[O-])cc1C#N + O: nitration of the aromatic ring with nitric acid | -110
Cc1ncccc1C#N + ClCl → N#Cc1cccnc1CCl + Cl: chlorination of a saturated carbon | -103
Cc1ncccc1C#N + O → Cc1ncccc1C(N)=O: addition of water to the C≡N bond | -66
O=S1(=O)CCC=C1c1ccccc1 + O[N+](=O)[O-] → O=[N+]([O-])c1cccc(C2=CCCS2(=O)=O)c1 + O: nitration of the aromatic ring with nitric acid | -126
O=S1(=O)CCC=C1c1ccccc1 + O[N+](=O)[O-] → O=[N+]([O-])c1ccc(C2=CCCS2(=O)=O)cc1 + O: nitration of the aromatic ring with nitric acid | -125
O=S1(=O)CCC=C1c1ccccc1 + ClCl → O=S1(=O)CCC=C1c1ccccc1Cl + Cl: chlorination of the aromatic ring | -117
O=S1(=O)CCC=C1c1ccccc1 + Cl → O=S1(=O)CCCC1(Cl)c1ccccc1: addition of hydrogen chloride to the C=C bond | -35
O=S1(=O)CCC=C1c1ccccc1 + ClCl → O=S1(=O)CC(Cl)C=C1c1ccccc1 + Cl: chlorination of a saturated carbon | -115
O=S1(=O)CCC=C1c1ccccc1 + ClCl → O=S1(=O)CCC=C1c1cccc(Cl)c1 + Cl: chlorination of the aromatic ring | -122
O=S1(=O)CCC=C1c1ccccc1 + Cl → O=S1(=O)CCC(Cl)C1c1ccccc1: addition of hydrogen chloride to the C=C bond | -45
O=S1(=O)CCC=C1c1ccccc1 + Br → O=S1(=O)CCCC1(Br)c1ccccc1: addition of hydrogen bromide to the C=C bond | -44